# Bond strengths of CCCS(=O)(=O)NCC1CC1 (calculated, isolated molecules, 298.15 K, from a machine-learned potential, ±2 kJ/mol)

bond: radicals formed; bond dissociation enthalpy (kJ/mol)
C-H: CCCS(=O)(=O)NCC1[CH]C1 + [H] (hydrogen atom); 456
C-H: CCCS(=O)(=O)NC[C]1CC1 + [H] (hydrogen atom); 452
C-H: [CH2]CCS(=O)(=O)NCC1CC1 + [H] (hydrogen atom); 426
C-H: CC[CH]S(=O)(=O)NCC1CC1 + [H] (hydrogen atom); 420
N-H: CCCS(=O)(=O)[N]CC1CC1 + [H] (hydrogen atom); 419
C-H: C[CH]CS(=O)(=O)NCC1CC1 + [H] (hydrogen atom); 408
C-C: [CH2]NS(=O)(=O)CCC + [CH]1CC1; 396
C-H: CCCS(=O)(=O)N[CH]C1CC1 + [H] (hydrogen atom); 393
C-C: [CH2]C (ethyl radical) + [CH2]S(=O)(=O)NCC1CC1; 384
C-C: [CH3] (methyl radical) + [CH2]CS(=O)(=O)NCC1CC1; 374
C-N: CCCS([NH])(=O)=O + [CH2]C1CC1; 361
N-S: CCC[S](=O)=O + [NH]CC1CC1; 313
C-S: [CH2]CC + O=[S](=O)NCC1CC1; 312